# Calculated tautomers (isolated molecules, 298.15 K, ±1.4 to 3 kJ/mol)

tautomer A	tautomer B	ΔH (A to B) (kJ/mol)	ΔG (A to B) (kJ/mol)
N#CN1CCC(O)C=C1O	N#CN1CCC(O)CC1=O	-75.1	-72.7
COC(O)=C(C)C	COC(=O)C(C)C	-114.5	-111.8
C=C(O)Oc1ccc(N(C)C)nc1	CC(=O)Oc1ccc(N(C)C)nc1	-101.7	-103.9
CC(O)=NCC(=C(O)NCCN)C(F)(F)F	CC(=O)NCC(C(=O)NCCN)C(F)(F)F	-147.9	-150.9
CC(=O)NCC(=C(O)NCCN)C(F)(F)F	CC(=O)NCC(C(=O)NCCN)C(F)(F)F	-70.9	-76.1
C=C(O)NCC(C(O)=NCCN)C(F)(F)F	CC(=O)NCC(C(=O)NCCN)C(F)(F)F	-161.3	-166.3
CC(O)=NCC(C(O)=NCCN)C(F)(F)F	CC(=O)NCC(C(=O)NCCN)C(F)(F)F	-113.2	-117.5
CN(C)C(N)=C(O)OCCN	CN(C)C(N)C(=O)OCCN	-93.5	-95.5
CN(C)C(=N)C(O)OCCN	CN(C)C(N)C(=O)OCCN	-40.1	-38.2
COCC=C(O)Oc1ccccc1	COCCC(=O)Oc1ccccc1	-90.4	-91.9
CN(C)CC(C#N)=C(O)O	CN(C)CC(C#N)C(=O)O	-36.9	-37.6
CC(O)=NC1CCC(C=O)CC1	CC(=O)NC1CCC(C=O)CC1	-56.0	-58.4
C=C(O)NC1CCC(C=O)CC1	CC(=O)NC1CCC(C=O)CC1	-104.3	-108.8
C=C(O)NC1CCC(=CO)CC1	CC(=O)NC1CCC(C=O)CC1	-138.0	-141.5
CC(=O)NC1CCC(=CO)CC1	CC(=O)NC1CCC(C=O)CC1	-32.1	-32.9
OC=COC=C(O)O	O=CCOCC(=O)O	-120.9	-121.0
O=C(O)COC=CO	O=CCOCC(=O)O	-21.0	-24.8
O=CCOC=C(O)O	O=CCOCC(=O)O	-86.6	-92.4
CC(=O)NCC(N)CN=C(C)O	CC(=O)NCC(N)CNC(C)=O	-44.4	-53.0
C=C(O)NCC(N)CNC(=C)O	CC(=O)NCC(N)CNC(C)=O	-209.3	-216.2
C=C(O)NCC(N)CNC(C)=O	CC(=O)NCC(N)CNC(C)=O	-104.9	-109.0
C=C(O)NCC(N)CN=C(C)O	CC(=O)NCC(N)CNC(C)=O	-154.8	-164.1
CN(C)C1CCCC1=C(O)OO	CN(C)C1CCCC1C(=O)OO	-83.3	-81.5
O=C(C(O)CO)C1CO1	O=CC(O)C(O)C1CO1	7.0	6.2
OC=C(O)C(O)C1CO1	O=CC(O)C(O)C1CO1	-23.3	-22.9
OCC(O)=C(O)C1CO1	O=CC(O)C(O)C1CO1	-33.2	-30.7
OCC(O)C(O)=C1CO1	O=CC(O)C(O)C1CO1	-81.5	-81.8